**Heart cut from germanium, Ge26H32, heated, 1.5 ps at each temperature, computed**

| temperature (K) | bonds left from before heating | pieces | outcome |
| --- | --- | --- | --- |
| 300 | 100% | 1 | holds its shape |
| 700 | 100% | 1 | holds its shape |
| 1100 | 100% | 1 | holds its shape |
| 1600 | 100% | 1 | holds its shape |
| 2200 | 100% | 1 | holds its shape |